Computed enthalpies of isomers (isolated molecules, 298.15 K)

**C16H17N3S (±0.3 kcal/mol)**

isomer: relative enthalpy (kcal/mol)
- c1ccc(CNc2cnc3c(c2)C[C@@H]2CCS[C@@H]32)nc1: 10.6
- c1ccc(CNc2cnc3c(c2)C[C@@H]2CCS[C@H]32)nc1: 0.0

**C6H7NO4 (±0.2 kcal/mol)**

- C=C[C@@H]1COC(=O)[C@@H]1[N+](=O)[O-]: 0.3
- C=C[C@@H]1COC(=O)[C@H]1[N+](=O)[O-]: 0.0

**C7H10N2O5S (±0.2 kcal/mol)**

- CC(=O)N[C@@H]1C(=O)NC(=O)[C@@H]1S(C)(=O)=O: 2.3
- CC(=O)N[C@@H]1C(=O)NC(=O)[C@H]1S(C)(=O)=O: 0.0

**C4H8N2O3 (±0.4 kcal/mol)**

- COC/C=C\N[N+](=O)[O-]: 111.1
- CN(/C=C\O)C[N+](=O)[O-]: 95.9
- O=[N+]([O-])C/N=C/CCO: 90.9
- NC(=O)C[C@@](N)(O)C=O: 0.0

**C8H13NO5 (±0.6 kcal/mol)**

- CO/C(CCC(=O)O)=N/CCC(=O)O: 3.5
- COC(=O)CC(=O)N(C)CCC(=O)O: 0.0

**C15H19FO (±0.3 kcal/mol)**

- CC(=O)C[C@H]1CC[C@@H](c2ccc(F)cc2)CC1: 0.8
- CC(=O)C[C@H]1CC[C@H](c2ccc(F)cc2)CC1: 0.0

**C13H22N2O4 (±0.3 kcal/mol)**

- COC(=O)[C@@]12C[C@@H](NC(=O)CCN)CC[C@H]1CCO2: 5.2
- COC(=O)[C@@]12C[C@H](NC(=O)CCN)CC[C@H]1CCO2: 4.7
- COC(=O)[C@@]12C[C@@H](NC(=O)CCN)CC[C@@H]1CCO2: 0.1
- COC(=O)[C@@]12C[C@H](NC(=O)CCN)CC[C@@H]1CCO2: 0.0

**C9H10S (±0.2 kcal/mol)**

- C#CC/C=C/C=C\C=C/S: 1.9
- C#CC/C=C/C=C\C=C\S: 1.1
- C#CC/C=C/C=C/C=C\S: 0.0